Geometry of CP(C)CC(=N)OCS(C)(=O)=O, C6H14NO3PS (calculated, gas phase, Å, at the energy minimum):

Rotational constants (GHz): 1.284, 0.448, 0.425

26
CP(C)CC(=N)OCS(C)(=O)=O C6H14NO3PS
P -0.066 0.587 2.754
O 0.159 -2.521 -2.771
O -1.479 -0.336 -0.248
H 2.325 0.560 2.500
C 1.510 0.932 1.880
H 2.139 -0.535 -3.141
S 0.364 -1.367 -1.942
N -0.456 1.618 -0.799
H 0.587 -0.023 -3.856
H -1.170 -1.568 2.793
H 1.189 0.788 -2.371
H 0.030 -1.525 1.477
H -1.338 2.302 1.629
C 1.148 -0.138 -2.932
O 1.074 -1.477 -0.701
H -1.943 -1.608 -1.730
H -0.203 2.517 -0.403
C -1.034 0.904 0.077
H 0.546 -1.695 3.166
C -1.303 1.220 1.507
C -1.304 -0.742 -1.580
H -1.533 0.055 -2.286
C -0.178 -1.224 2.502
H 1.564 0.451 0.904
H -2.272 0.816 1.801
H 1.644 2.009 1.769